Calculated conformers (isolated molecules, atoms numbered as in the SMILES, hydrogens last, machine-learned potential, ±0.1 kcal/mol)

C#C/C=C\OCC(=C)Oc1ccccc1

conformer	shape	energy above the lowest (kcal/mol)
1	C3-C4-O5-C6 -166°; C4-O5-C6-C7 83°; O5-C6-C7-C8 111°; C6-C7-O9-C10 164°; C7-O9-C10-C11 -75°	0.00
2	C3-C4-O5-C6 -155°; C4-O5-C6-C7 83°; O5-C6-C7-C8 109°; C6-C7-O9-C10 154°; C7-O9-C10-C11 111°	0.01
3	C3-C4-O5-C6 -4°; C4-O5-C6-C7 -175°; O5-C6-C7-C8 -114°; C6-C7-O9-C10 -173°; C7-O9-C10-C11 -100°	1.00
4	C3-C4-O5-C6 167°; C4-O5-C6-C7 -63°; O5-C6-C7-C8 130°; C6-C7-O9-C10 -44°; C7-O9-C10-C11 130°	1.34
5	C3-C4-O5-C6 169°; C4-O5-C6-C7 -157°; O5-C6-C7-C8 -123°; C6-C7-O9-C10 37°; C7-O9-C10-C11 66°	2.04

C=CCN/C=C\N(C)C

conformer	shape	energy above the lowest (kcal/mol)
1	C1-C2-C3-N4 123°; C2-C3-N4-C5 169°; C3-N4-C5-C6 149°; C5-C6-N7-C8 83°	0.00
2	C1-C2-C3-N4 122°; C2-C3-N4-C5 74°; C3-N4-C5-C6 -148°; C5-C6-N7-C8 151°	0.14
3	C1-C2-C3-N4 122°; C2-C3-N4-C5 -180°; C3-N4-C5-C6 -149°; C5-C6-N7-C8 153°	1.45
4	C1-C2-C3-N4 122°; C2-C3-N4-C5 178°; C3-N4-C5-C6 -50°; C5-C6-N7-C8 172°	2.34
5	C1-C2-C3-N4 8°; C2-C3-N4-C5 -173°; C3-N4-C5-C6 51°; C5-C6-N7-C8 59°	2.35

C=CCCSCCC(=O)O

conformer	shape	energy above the lowest (kcal/mol)
1	C1-C2-C3-C4 -117°; C2-C3-C4-S5 -176°; C3-C4-S5-C6 -65°; C4-S5-C6-C7 -67°; S5-C6-C7-C8 -178°	0.00
2	C1-C2-C3-C4 117°; C2-C3-C4-S5 -180°; C3-C4-S5-C6 -71°; C4-S5-C6-C7 -174°; S5-C6-C7-C8 180°	0.19
3	C1-C2-C3-C4 -117°; C2-C3-C4-S5 177°; C3-C4-S5-C6 65°; C4-S5-C6-C7 66°; S5-C6-C7-C8 177°	0.21
4	C1-C2-C3-C4 -131°; C2-C3-C4-S5 55°; C3-C4-S5-C6 53°; C4-S5-C6-C7 64°; S5-C6-C7-C8 179°	0.26
5	C1-C2-C3-C4 -120°; C2-C3-C4-S5 -63°; C3-C4-S5-C6 -67°; C4-S5-C6-C7 -76°; S5-C6-C7-C8 86°	0.32

CC(C)/C=C\Cc1ccco1

conformer	shape	energy above the lowest (kcal/mol)
1	C1-C2-C4-C5 118°; C4-C5-C6-C7 93°; C5-C6-C7-C8 -12°	0.00
2	C1-C2-C4-C5 -115°; C4-C5-C6-C7 -95°; C5-C6-C7-C8 13°	0.01
3	C1-C2-C4-C5 126°; C4-C5-C6-C7 100°; C5-C6-C7-C8 115°	0.17
4	C1-C2-C4-C5 123°; C4-C5-C6-C7 110°; C5-C6-C7-C8 -114°	0.71
5	C1-C2-C4-C5 -122°; C4-C5-C6-C7 109°; C5-C6-C7-C8 -71°	1.40

CC(=O)N[C@@]1(NC(=O)c2ccc(C)c(N)c2)CCC[C@@H]2C[C@@H](O)[C@H]21

conformer	shape	energy above the lowest (kcal/mol)
1	C1-C2-N4-C5 173°; C2-N4-C5-N6 -53°; N4-C5-N6-C7 -58°; C5-N6-C7-O8 -9°; N6-C7-C9-C10 22°; N4 on C5 axial; N6 on C5 equatorial; C21 on C20 equatorial; C22 on C24 equatorial; hydrogen bond N4-H···O23 2.17 Å; hydrogen bond O23-H···O8 1.92 Å	0.00
2	C1-C2-N4-C5 169°; C2-N4-C5-N6 -51°; N4-C5-N6-C7 -59°; C5-N6-C7-O8 -10°; N6-C7-C9-C10 -161°; N4 on C5 axial; N6 on C5 equatorial; C21 on C20 equatorial; C22 on C24 equatorial; hydrogen bond N4-H···O23 2.17 Å; hydrogen bond O23-H···O8 1.93 Å	0.55
3	C1-C2-N4-C5 175°; C2-N4-C5-N6 -54°; N4-C5-N6-C7 -69°; C5-N6-C7-O8 -11°; N6-C7-C9-C10 18°; hydrogen bond N4-H···O23 1.93 Å	7.71

CC(=O)N[C@@]1(NC(=O)c2ccc(C)c(N)c2)CCC[C@@H]2C[C@H](O)[C@H]21

conformer	shape	energy above the lowest (kcal/mol)
1	C1-C2-N4-C5 168°; C2-N4-C5-N6 -52°; N4-C5-N6-C7 -62°; C5-N6-C7-O8 -9°; N6-C7-C9-C10 20°; N4 on C5 axial; N6 on C5 equatorial; C21 on C20 equatorial; C22 on C24 equatorial; hydrogen bond O23-H···O8 1.95 Å	0.00
2	C1-C2-N4-C5 169°; C2-N4-C5-N6 -56°; N4-C5-N6-C7 -62°; C5-N6-C7-O8 -6°; N6-C7-C9-C10 17°; hydrogen bond O23-H···O8 1.90 Å	3.30
3	C1-C2-N4-C5 169°; C2-N4-C5-N6 -56°; N4-C5-N6-C7 -62°; C5-N6-C7-O8 -7°; N6-C7-C9-C10 -160°; hydrogen bond O23-H···O8 1.90 Å	3.72
4	C1-C2-N4-C5 -164°; C2-N4-C5-N6 50°; N4-C5-N6-C7 50°; C5-N6-C7-O8 10°; N6-C7-C9-C10 160°; hydrogen bond O23-H···O3 2.07 Å	3.93
5	C1-C2-N4-C5 -168°; C2-N4-C5-N6 52°; N4-C5-N6-C7 48°; C5-N6-C7-O8 18°; N6-C7-C9-C10 -144°; hydrogen bond O23-H···O3 2.06 Å	3.97